**Conformers (computed, gas phase, atoms numbered as in the SMILES, hydrogens last, ±0.1 kcal/mol)**

**CCC(C)(C)[C@]1(C#N)CN(CO)CC[C@@H]1Br**

conformer,shape,ΔE (kcal/mol)
1,C1-C2-C3-C4 51°; C2-C3-C6-C7 -77°; C9-N10-C11-O12 -67°; N10-C11-O12-H32 80°; C3 on C6 equatorial; C7 on C6 axial; C11 on N10 equatorial; Br16 on C15 axial,0.00
2,C1-C2-C3-C4 58°; C2-C3-C6-C7 -69°; C9-N10-C11-O12 -165°; N10-C11-O12-H32 52°,7.10
3,C1-C2-C3-C4 59°; C2-C3-C6-C7 -169°; C9-N10-C11-O12 66°; N10-C11-O12-H32 50°,7.37
4,C1-C2-C3-C4 -39°; C2-C3-C6-C7 -43°; C9-N10-C11-O12 66°; N10-C11-O12-H32 51°,7.41
5,C1-C2-C3-C4 -78°; C2-C3-C6-C7 163°; C9-N10-C11-O12 62°; N10-C11-O12-H32 73°,7.86

**CCC(C)(C)[C@]1([C@H](C)c2nnns2)C[C@@H](O)Oc2cnnnc21**

conformer,shape,ΔE (kcal/mol)
1,C1-C2-C3-C4 73°; C2-C3-C6-C7 -149°; C3-C6-C7-C8 -68°; C6-C7-C9-N10 82°; C14-C15-O16-H42 50°,0.00
2,C1-C2-C3-C4 -42°; C2-C3-C6-C7 90°; C3-C6-C7-C8 -66°; C6-C7-C9-N10 86°; C14-C15-O16-H42 -174°,0.44
3,C1-C2-C3-C4 163°; C2-C3-C6-C7 -178°; C3-C6-C7-C8 -86°; C6-C7-C9-N10 47°; C14-C15-O16-H42 29°; hydrogen bond O16-H···N10 1.88 Å,2.59
4,C1-C2-C3-C4 -72°; C2-C3-C6-C7 175°; C3-C6-C7-C8 -83°; C6-C7-C9-N10 67°; C14-C15-O16-H42 54°,2.74

**CCC(C)(C)[C@]1([C@@H](C)c2nnns2)C[C@H](O)Oc2cnnnc21**

conformer,shape,ΔE (kcal/mol)
1,C1-C2-C3-C4 77°; C2-C3-C6-C7 82°; C3-C6-C7-C8 176°; C6-C7-C9-N10 -72°; C14-C15-O16-H42 175°,0.00
2,C1-C2-C3-C4 73°; C2-C3-C6-C7 -159°; C3-C6-C7-C8 177°; C6-C7-C9-N10 -67°; C14-C15-O16-H42 -45°,0.37
3,C1-C2-C3-C4 -42°; C2-C3-C6-C7 89°; C3-C6-C7-C8 169°; C6-C7-C9-N10 -71°; C14-C15-O16-H42 172°,1.27
4,C1-C2-C3-C4 -54°; C2-C3-C6-C7 -43°; C3-C6-C7-C8 178°; C6-C7-C9-N10 112°; C14-C15-O16-H42 177°,1.56
5,C1-C2-C3-C4 62°; C2-C3-C6-C7 -156°; C3-C6-C7-C8 177°; C6-C7-C9-N10 -65°; C14-C15-O16-H42 -46°,1.70

**CCC(C)(C)[C@]1([C@@H](C)c2nnns2)C[C@@H](O)Oc2cnnnc21**

conformer,shape,ΔE (kcal/mol)
1,C1-C2-C3-C4 -38°; C2-C3-C6-C7 81°; C3-C6-C7-C8 175°; C6-C7-C9-N10 -70°; C14-C15-O16-H42 -173°,0.00
2,C1-C2-C3-C4 171°; C2-C3-C6-C7 -159°; C3-C6-C7-C8 176°; C6-C7-C9-N10 -61°; C14-C15-O16-H42 -174°,1.70
3,C1-C2-C3-C4 -74°; C2-C3-C6-C7 74°; C3-C6-C7-C8 176°; C6-C7-C9-N10 114°; C14-C15-O16-H42 -174°,1.88
4,C1-C2-C3-C4 -179°; C2-C3-C6-C7 -151°; C3-C6-C7-C8 150°; C6-C7-C9-N10 -71°; C14-C15-O16-H42 -26°; hydrogen bond O16-H···N10 1.94 Å,2.01
5,C1-C2-C3-C4 -68°; C2-C3-C6-C7 48°; C3-C6-C7-C8 52°; C6-C7-C9-N10 104°; C14-C15-O16-H42 -173°,2.37

**CCC(C)(C)[C@]1(S(=O)(=O)[C@@H](N)NO)N[C@H]1F**

conformer,shape,ΔE (kcal/mol)
1,C1-C2-C3-C4 -164°; C2-C3-C6-S7 -162°; C3-C6-S7-O8 -33°; C6-S7-C10-N11 26°; S7-C10-N11-H29 77°; hydrogen bond O13-H···O9 1.93 Å; hydrogen bond N14-H···O9 2.21 Å,0.00
2,C1-C2-C3-C4 -53°; C2-C3-C6-S7 -44°; C3-C6-S7-O8 81°; C6-S7-C10-N11 133°; S7-C10-N11-H29 77°; hydrogen bond O13-H···O8 1.95 Å,0.60
3,C1-C2-C3-C4 -178°; C2-C3-C6-S7 103°; C3-C6-S7-O8 79°; C6-S7-C10-N11 54°; S7-C10-N11-H29 -173°; hydrogen bond O13-H···O9 1.96 Å; hydrogen bond N14-H···N11 2.06 Å,1.61
4,C1-C2-C3-C4 168°; C2-C3-C6-S7 -60°; C3-C6-S7-O8 -131°; C6-S7-C10-N11 -169°; S7-C10-N11-H29 -155°; hydrogen bond N14-H···O8 2.09 Å,2.42
5,C1-C2-C3-C4 -54°; C2-C3-C6-S7 -45°; C3-C6-S7-O8 -41°; C6-S7-C10-N11 70°; S7-C10-N11-H29 40°; hydrogen bond O13-H···N11 2.18 Å,3.06

**CCC(C)(C)[C@]1(S(=O)(=O)[C@@H](N)NO)N[C@@H]1F**

conformer,shape,ΔE (kcal/mol)
1,C1-C2-C3-C4 57°; C2-C3-C6-S7 -76°; C3-C6-S7-O8 27°; C6-S7-C10-N11 167°; S7-C10-N11-H29 -76°; hydrogen bond O13-H···N11 2.25 Å,0.00
2,C1-C2-C3-C4 63°; C2-C3-C6-S7 -53°; C3-C6-S7-O8 -157°; C6-S7-C10-N11 78°; S7-C10-N11-H29 -173°; hydrogen bond N14-H···O8 2.19 Å,1.68
3,C1-C2-C3-C4 -161°; C2-C3-C6-S7 -165°; C3-C6-S7-O8 -34°; C6-S7-C10-N11 71°; S7-C10-N11-H29 -180°; hydrogen bond O13-H···O8 1.97 Å; hydrogen bond N14-H···O9 2.26 Å,1.78
4,C1-C2-C3-C4 -67°; C2-C3-C6-S7 159°; C3-C6-S7-O8 31°; C6-S7-C10-N11 123°; S7-C10-N11-H29 48°; hydrogen bond O13-H···O9 2.28 Å; hydrogen bond N14-H···O13 2.22 Å,1.82
5,C1-C2-C3-C4 -47°; C2-C3-C6-S7 -152°; C3-C6-S7-O8 61°; C6-S7-C10-N11 175°; S7-C10-N11-H29 -75°; hydrogen bond O13-H···N11 2.30 Å,3.18